# Bond strengths, computed (gas phase, 298.15 K, some bonds left out, from a machine-learned potential, ±0.02 eV)

## COC(=O)C1CCCC(C2CC2)N1

bond,radicals formed,bond dissociation enthalpy (eV)
C-O,C[O] (methoxy radical) + O=[C]C1CCCC(C2CC2)N1,4.344
C-C,CO[C]=O + [CH]1CCCC(C2CC2)N1,3.721
C-C,COC(=O)C1CCC[CH]N1 + [CH]1CC1,4.035
C-H,[CH2]OC(=O)C1CCCC(C2CC2)N1 + [H] (hydrogen atom),4.315
C-H,COC(=O)C1[CH]CCC(C2CC2)N1 + [H] (hydrogen atom),4.390
C-H,COC(=O)C1C[CH]CC(C2CC2)N1 + [H] (hydrogen atom),4.291
C-H,COC(=O)C1CC[CH]C(C2CC2)N1 + [H] (hydrogen atom),4.371
C-H,COC(=O)C1CCC[C](C2CC2)N1 + [H] (hydrogen atom),3.942
C-H,COC(=O)C1CCCC([C]2CC2)N1 + [H] (hydrogen atom),4.671
C-H,COC(=O)C1CCCC(C2[CH]C2)N1 + [H] (hydrogen atom),4.721
N-H,COC(=O)C1CCCC(C2CC2)[N]1 + [H] (hydrogen atom),4.213

## CC(=O)Nc1cccc(NC(=O)COC(C)=O)c1

bond,radicals formed,bond dissociation enthalpy (eV)
C-C,[CH3] (methyl radical) + CC(=O)OCC(=O)Nc1cccc(N[C]=O)c1,3.816
C-N,C[C]=O (acetyl radical) + CC(=O)OCC(=O)Nc1cccc([NH])c1,3.647
C-N,CC([NH])=O + CC(=O)OCC(=O)Nc1c[c]ccc1,4.796
C-N,CC(=O)Nc1c[c]ccc1 + CC(=O)OCC([NH])=O,4.879
C-N,CC(=O)Nc1cccc([NH])c1 + CC(=O)OC[C]=O,3.725
C-C,CC(=O)Nc1cccc(N[C]=O)c1 + [CH2]OC(C)=O,3.737
C-O,[CH2]C(=O)Nc1cccc(NC(C)=O)c1 + CC([O])=O,3.642
C-O,CC(=O)Nc1cccc(NC(=O)C[O])c1 + C[C]=O (acetyl radical),4.246
C-C,CC(=O)Nc1cccc(NC(=O)CO[C]=O)c1 + [CH3] (methyl radical),4.135
C-H,[CH2]C(=O)Nc1cccc(NC(=O)COC(C)=O)c1 + [H] (hydrogen atom),4.250
N-H,CC(=O)[N]c1cccc(NC(=O)COC(C)=O)c1 + [H] (hydrogen atom),4.213
C-H,CC(=O)Nc1[c]ccc(NC(=O)COC(C)=O)c1 + [H] (hydrogen atom),4.958
C-H,CC(=O)Nc1c[c]cc(NC(=O)COC(C)=O)c1 + [H] (hydrogen atom),4.891
C-H,CC(=O)Nc1cc[c]c(NC(=O)COC(C)=O)c1 + [H] (hydrogen atom),4.939
N-H,CC(=O)Nc1cccc([N]C(=O)COC(C)=O)c1 + [H] (hydrogen atom),4.238
C-H,CC(=O)Nc1cccc(NC(=O)[CH]OC(C)=O)c1 + [H] (hydrogen atom),4.001
C-H,[CH2]C(=O)OCC(=O)Nc1cccc(NC(C)=O)c1 + [H] (hydrogen atom),4.279
C-H,CC(=O)Nc1[c]c(NC(=O)COC(C)=O)ccc1 + [H] (hydrogen atom),4.923

## CC(=O)c1c[nH]c(S(C)(=O)=O)n1

bond,radicals formed,bond dissociation enthalpy (eV)
C-C,[CH3] (methyl radical) + CS(=O)(=O)c1nc([C]=O)c[nH]1,3.841
C-C,C[C]=O (acetyl radical) + CS(=O)(=O)c1n[c]c[nH]1,4.557
C-S,CC(=O)c1c[nH][c]n1 + C[S](=O)=O,3.658
C-S,CC(=O)c1c[nH]c([S](=O)=O)n1 + [CH3] (methyl radical),3.226
C-H,[CH2]C(=O)c1c[nH]c(S(C)(=O)=O)n1 + [H] (hydrogen atom),4.155
C-H,CC(=O)c1[c][nH]c(S(C)(=O)=O)n1 + [H] (hydrogen atom),5.298
N-H,CC(=O)C1=C[N]C(S(C)(=O)=O)=N1 + [H] (hydrogen atom),4.453
C-H,[CH2]S(=O)(=O)c1nc(C(C)=O)c[nH]1 + [H] (hydrogen atom),4.539

## C#CC1CC(O)CO1

bond,radicals formed,bond dissociation enthalpy (eV)
C-C,[C]#C + OC1C[CH]OC1,5.103
C-O,C#CC1C[CH]CO1 + [OH] (hydroxyl radical),4.096
C-H,[C]#CC1CC(O)CO1 + [H] (hydrogen atom),5.755
C-H,C#C[C]1CC(O)CO1 + [H] (hydrogen atom),3.632
C-H,C#CC1[CH]C(O)CO1 + [H] (hydrogen atom),4.361
C-H,C#CC1C[C](O)CO1 + [H] (hydrogen atom),4.200
O-H,C#CC1CC([O])CO1 + [H] (hydrogen atom),4.616
C-H,C#CC1CC(O)[CH]O1 + [H] (hydrogen atom),4.067

## CSc1ccc2nc(C)[nH]c2c1

bond,radicals formed,bond dissociation enthalpy (eV)
C-S,[CH3] (methyl radical) + Cc1nc2ccc([S])cc2[nH]1,2.802
C-S,C[S] + Cc1nc2cc[c]cc2[nH]1,3.732
C-C,CSc1ccc2n[c][nH]c2c1 + [CH3] (methyl radical),4.773
C-H,[CH2]Sc1ccc2nc(C)[nH]c2c1 + [H] (hydrogen atom),4.040
C-H,CSc1[c]cc2nc(C)[nH]c2c1 + [H] (hydrogen atom),4.875
C-H,CSc1c[c]c2nc(C)[nH]c2c1 + [H] (hydrogen atom),4.956
C-H,[CH2]c1nc2ccc(SC)cc2[nH]1 + [H] (hydrogen atom),3.920
N-H,CSc1ccc2c(c1)[N]C(C)=N2 + [H] (hydrogen atom),4.291
C-H,CSc1[c]c2[nH]c(C)nc2cc1 + [H] (hydrogen atom),4.945

## Cc1ccc(C2C=CC(C#N)C=C2)cc1

bond,radicals formed,bond dissociation enthalpy (eV)
C-C,[CH3] (methyl radical) + N#CC1C=CC(c2cc[c]cc2)C=C1,4.488
C-C,Cc1cc[c]cc1 + N#CC1C=C[CH]C=C1,3.458
C-C,Cc1ccc(C2C=C[CH]C=C2)cc1 + [C]#N,4.085
C-H,[CH2]c1ccc(C2C=CC(C#N)C=C2)cc1 + [H] (hydrogen atom),3.891
C-H,Cc1[c]cc(C2C=CC(C#N)C=C2)cc1 + [H] (hydrogen atom),4.879
C-H,Cc1c[c]c(C2C=CC(C#N)C=C2)cc1 + [H] (hydrogen atom),4.876
C-H,Cc1ccc([C]2C=CC(C#N)C=C2)cc1 + [H] (hydrogen atom),3.094
C-H,Cc1ccc(C2[C]=CC(C#N)C=C2)cc1 + [H] (hydrogen atom),4.801
C-H,Cc1ccc(C2C=[C]C(C#N)C=C2)cc1 + [H] (hydrogen atom),4.830
C-H,Cc1ccc(C2C=C[C](C#N)C=C2)cc1 + [H] (hydrogen atom),3.020